**Interaction energies (computed, gas phase, molecules kept rigid in the shapes that they have in contact, zero with the same shapes far apart, machine-learned potential, ±0.004 eV)**

[OH3+] and Fc1ccccc1, H···F:

| distance (Å) | energy (eV) |
| --- | --- |
| 0.97 | -0.066 |
| 1.17 | -1.049 |
| 1.37 | -1.232 |
| 1.57 | -1.148 |
| 1.77 | -0.993 |
| 2.07 | -0.762 |
| 2.37 | -0.585 |
| 2.87 | -0.396 |
| 3.37 | -0.286 |
| 4.37 | -0.169 |
| 5.37 | -0.110 |
| 7.37 | -0.058 |

CN and C1CCOC1, H···O:

| distance (Å) | energy (eV) |
| --- | --- |
| 1.76 | -0.065 |
| 1.96 | -0.182 |
| 2.16 | -0.208 |
| 2.36 | -0.195 |
| 2.56 | -0.168 |
| 2.86 | -0.126 |
| 3.16 | -0.091 |
| 3.66 | -0.053 |
| 4.16 | -0.032 |
| 5.16 | -0.013 |
| 6.16 | -0.007 |
| 8.16 | -0.002 |